Computed electron affinities of radicals (gas phase, 298.15 K, from a machine-learned potential, ±2 kJ/mol)

radical	anion	electron affinity (kJ/mol)
Cc1ccc(C=COP([O])(=O)O)cc1	Cc1ccc(C=COP(=O)([O-])O)cc1	392
O=C[CH]CCCCF	O=C[CH-]CCCCF	185
[C]#CCOC(=O)C(O)F	[C-]#CCOC(=O)C(O)F	366
C#CCOC(=O)[C](O)F	C#CCOC(=O)[C-](O)F	137
C#CCOC(=O)C([O])F	C#CCOC(=O)C([O-])F	336
C=C(C)C[C](C=O)c1ccncc1	C=C(C)C[C-](C=O)c1ccncc1	255
COC(=O)c1cc([N]C(C)=O)on1	COC(=O)c1cc([N-]C(C)=O)on1	320
[CH2]C(=O)Nc1cc(C(=O)OC)no1	[CH2-]C(=O)Nc1cc(C(=O)OC)no1	232
CN(C)C1(C[NH])CCC1	CN(C)C1(C[NH-])CCC1	83
CSc1ccc(C#CC2(C([NH])=O)CCC2(Cl)C=CS(C)(=O)=O)cc1	CSc1ccc(C#CC2(C([NH-])=O)CCC2(Cl)C=CS(C)(=O)=O)cc1	367
[CH2]S(=O)(=O)C=CC1(Cl)CCC1(C#Cc1ccc(SC)cc1)C(N)=O	[CH2-]S(=O)(=O)C=CC1(Cl)CCC1(C#Cc1ccc(SC)cc1)C(N)=O	261
[C]#Cc1ccc(CC)cc1	[C-]#Cc1ccc(CC)cc1	300
[NH]C1CCC(Br)C1	[NH-]C1CCC(Br)C1	117